Deprotonation enthalpies, calculated (isolated molecules, 298.15 K, ±0.5 kcal/mol):

**C#CCNC(=O)NCC**

{"ion_formed": "C#CC[N-]C(=O)NCC", "atom": "N", "deprotonation_enthalpy_kcal_per_mol": 355.2}
{"ion_formed": "C#CCNC(=O)[N-]CC", "atom": "N", "deprotonation_enthalpy_kcal_per_mol": 357.0}
{"ion_formed": "[C-]#CCNC(=O)NCC", "atom": "C", "deprotonation_enthalpy_kcal_per_mol": 365.0}

**CCCC(=O)OCC#N**

{"ion_formed": "CC[CH-]C(=O)OCC#N", "atom": "C", "deprotonation_enthalpy_kcal_per_mol": 358.6}
{"ion_formed": "CCCC(=O)O[CH-]C#N", "atom": "C", "deprotonation_enthalpy_kcal_per_mol": 364.1}